Calculated enthalpies of isomers of C11H15ClN2O2 (gas phase, 298.15 K, from a machine-learned potential, ±0.7 kcal/mol):

isomer,ΔH relative to the lowest isomer listed (kcal/mol)
CNc1cc(NC(=O)CCl)cc(C)c1OC,12.1
COc1oc(C(C)(C)CNN)cc1C#CCl,102.9
CC(=O)O[C@H]1Cc2cc[nH]c2[C@]1(Cl)N(C)C,17.8
COc1ccc(CNC(=O)[C@H](N)CCl)cc1,8.7
N[C@H](C(=O)NCCCO)c1ccc(Cl)cc1,0.0
COC[C@H](N)C(=O)NCc1ccc(Cl)cc1,12.2